**Conformers, computed (isolated molecules, atoms numbered as in the SMILES, hydrogens last, machine-learned potential, ±0.1 kcal/mol)**

O=NO/C=C/C[N+](=O)[O-]

| conformer | shape | ΔE (kcal/mol) |
| --- | --- | --- |
| 1 | O1-N2-O3-C4 180°; N2-O3-C4-C5 -180°; C4-C5-C6-N7 111°; C5-C6-N7-O8 75° | 0.00 |
| 2 | O1-N2-O3-C4 -180°; N2-O3-C4-C5 180°; C4-C5-C6-N7 0°; C5-C6-N7-O8 90° | 1.83 |
| 3 | O1-N2-O3-C4 -175°; N2-O3-C4-C5 40°; C4-C5-C6-N7 109°; C5-C6-N7-O8 -102° | 1.85 |
| 4 | O1-N2-O3-C4 174°; N2-O3-C4-C5 -39°; C4-C5-C6-N7 118°; C5-C6-N7-O8 -122° | 1.86 |

O=NO/C=C\C[N+](=O)[O-]

| conformer | shape | ΔE (kcal/mol) |
| --- | --- | --- |
| 1 | O1-N2-O3-C4 -180°; N2-O3-C4-C5 178°; C4-C5-C6-N7 -122°; C5-C6-N7-O8 129° | 0.00 |
| 2 | O1-N2-O3-C4 180°; N2-O3-C4-C5 -180°; C4-C5-C6-N7 -3°; C5-C6-N7-O8 92° | 3.47 |

O=P(O)(O)/C=C/CF

| conformer | shape | ΔE (kcal/mol) |
| --- | --- | --- |
| 1 | O1-P2-O3-H9 -21°; O1-P2-O4-H10 -49°; O1-P2-C5-C6 -1°; C5-C6-C7-F8 -1° | 0.00 |
| 2 | O1-P2-O3-H9 -20°; O1-P2-O4-H10 2°; O1-P2-C5-C6 118°; C5-C6-C7-F8 0° | 1.03 |
| 3 | O1-P2-O3-H9 -22°; O1-P2-O4-H10 -46°; O1-P2-C5-C6 1°; C5-C6-C7-F8 -131° | 1.39 |
| 4 | O1-P2-O3-H9 -173°; O1-P2-O4-H10 13°; O1-P2-C5-C6 118°; C5-C6-C7-F8 -2° | 2.79 |